Computed geometry (gas phase, Å, at the energy minimum):

O=S(=O)(Nc1nc(CC2CCC2)co1)C1CCC1, C12H18N2O3S:

36
O=S(=O)(Nc1nc(CC2CCC2)co1)C1CCC1 C12H18N2O3S
H -2.16 -3.80 1.26
C 0.40 -2.82 1.07
H 3.46 -2.82 0.62
N 2.48 1.36 -0.20
H -3.69 -2.63 -0.33
H 1.12 4.30 0.59
C -0.99 3.45 -0.82
H -0.12 -3.31 -0.96
H -1.79 -1.24 0.52
H -1.83 -4.90 -0.09
C -1.86 -3.86 0.21
N 1.13 -0.49 0.48
H 3.44 1.62 -0.36
C 2.78 -2.00 0.53
O 0.97 1.23 -2.24
H -0.28 1.60 0.19
H -1.30 -1.13 -1.18
H 0.87 -3.78 1.29
H 0.50 3.26 1.90
S 1.44 2.14 -1.25
C -0.62 -2.98 -0.05
C 0.10 2.55 -0.19
O 3.32 -0.78 0.15
C 1.45 -1.83 0.72
C -1.58 -1.82 -0.38
C -2.68 -2.87 -0.64
H -0.12 -2.49 1.97
H -0.56 4.09 -1.59
H -1.87 2.95 -1.20
C 0.33 3.62 0.89
C -1.07 4.18 0.54
C 2.26 0.04 0.15
H -2.69 -3.17 -1.69
O 2.16 3.31 -1.62
H -1.18 5.26 0.52
H -1.84 3.75 1.17

Rotational constants (GHz): 0.552, 0.248, 0.198

O=S(=O)(Nc1nc(F)ns1)c1ccccc1, C8H6FN3O2S2:

22
O=S(=O)(Nc1nc(F)ns1)c1ccccc1 C8H6FN3O2S2
S -1.45 -0.35 1.25
H -2.36 -1.04 -1.36
H -1.16 -2.01 -3.30
F 1.85 4.64 0.80
C 0.72 -2.17 -2.26
N 0.18 3.10 0.74
C -0.09 1.95 1.32
N 2.04 2.80 2.10
H 1.24 -2.60 -3.11
N -1.27 1.29 1.05
C 0.73 -1.42 0.03
C 1.39 -1.96 -1.07
O -2.85 -0.57 1.10
H 1.24 -1.27 0.97
C -1.31 -1.29 -1.29
H -1.86 1.72 0.36
C 1.37 3.50 1.24
H 2.44 -2.23 -0.98
C -0.63 -1.83 -2.38
O -0.74 -0.65 2.44
S 1.13 1.45 2.43
C -0.61 -1.08 -0.10

Rotational constants (GHz): 0.723, 0.303, 0.263

O=S(=O)(Nc1nc[nH]n1)C1CCCCC1, C8H14N4O2S:

29
O=S(=O)(Nc1nc[nH]n1)C1CCCCC1 C8H14N4O2S
H 2.70 -0.16 2.25
N -0.04 0.52 -2.68
N -0.30 -1.63 -1.62
H -0.93 1.85 3.37
S -1.30 -1.22 -0.35
C 1.79 0.31 1.88
H -0.11 2.34 1.90
H -0.09 0.72 -0.15
C -0.00 0.87 -3.95
C -1.15 0.47 1.73
H -0.36 -2.62 -1.81
O -1.44 -2.45 0.38
O -2.45 -0.53 -0.83
C -0.24 -0.82 -2.75
C -0.31 -0.07 0.58
H -0.18 -0.28 -5.73
C 0.97 0.87 3.03
H -1.45 -0.36 2.37
H 0.14 1.86 -4.33
H 1.57 -1.08 0.23
H 1.55 1.61 3.58
N -0.33 -1.32 -3.97
N -0.16 -0.21 -4.73
C -0.34 1.48 2.53
C 0.98 -0.71 1.07
H 0.74 -1.57 1.70
H 2.09 1.13 1.22
H -2.06 0.93 1.34
H 0.74 0.06 3.74

Rotational constants (GHz): 1.018, 0.345, 0.307

O=S(=O)(Nc1nc[nH]n1)c1ccccn1, C7H7N5O2S:

22
O=S(=O)(Nc1nc[nH]n1)c1ccccn1 C7H7N5O2S
C -0.96 1.24 -1.38
O 0.85 -1.78 -2.66
C -0.42 -2.05 1.48
H -1.34 -2.54 1.76
S 0.92 -0.61 -1.86
C 1.75 -1.21 2.03
N -0.20 1.90 -0.53
C 0.59 -1.85 2.42
H -0.79 3.50 0.61
H 0.45 -2.18 3.44
H -3.14 3.27 -0.42
N -0.50 0.17 -2.15
H 2.55 -1.03 2.73
C 0.81 -1.07 -0.14
H 2.75 -0.27 0.34
N -1.09 2.82 -0.06
O 1.99 0.32 -1.98
C 1.88 -0.79 0.71
N -0.31 -1.67 0.21
N -2.25 1.64 -1.48
C -2.29 2.65 -0.63
H -1.23 -0.46 -2.45

Rotational constants (GHz): 0.789, 0.500, 0.387

O=S(=O)(Nc1ncc(/C=N/O)nn1)c1ccccc1F, C10H8FN5O3S:

28
O=S(=O)(Nc1ncc(/C=N/O)nn1)c1ccccc1F C10H8FN5O3S
N 4.48 -1.42 -0.13
H -2.47 -1.89 -0.37
C -2.55 -0.81 -2.24
C -2.53 0.45 -2.83
C -2.34 1.46 -0.68
H -2.59 0.55 -3.91
C -2.37 0.22 -0.07
C -2.47 -0.93 -0.86
S -2.31 0.06 1.68
N 0.50 -0.66 0.87
H -2.39 2.59 -2.49
C 0.38 0.42 1.66
H -2.63 -1.69 -2.85
C 2.81 -0.14 0.94
N -0.88 0.78 2.09
H -0.97 1.69 2.52
O -2.24 -1.33 1.97
C 4.20 -0.39 0.58
C -2.42 1.60 -2.06
H 1.90 -1.79 -0.12
F -2.22 2.56 0.07
O 5.84 -1.49 -0.37
N 1.36 1.23 2.07
C 1.73 -0.93 0.52
O -3.28 0.90 2.27
H 4.96 0.30 0.93
N 2.59 0.94 1.71
H 5.93 -2.29 -0.89

Rotational constants (GHz): 0.528, 0.186, 0.165

O=S(=O)(Nc1ncc2ncncc2n1)c1ccccc1, C12H9N5O2S:

29
O=S(=O)(Nc1ncc2ncncc2n1)c1ccccc1 C12H9N5O2S
O -1.77 0.78 -3.43
H -1.99 2.02 -1.34
N 1.42 2.49 3.43
C -2.18 -3.00 -1.39
O 0.65 0.81 -2.84
C -1.03 -3.67 -0.95
C -0.39 2.90 1.88
H -2.95 -1.17 -2.23
C -0.43 1.69 -0.05
H -0.81 3.64 2.54
C 0.80 2.21 2.25
H -1.11 -4.69 -0.58
C 0.32 -1.75 -1.48
H 1.09 -3.58 -0.67
C 1.27 1.26 1.35
N 3.05 0.83 2.87
N -1.00 2.65 0.75
H 3.03 1.98 4.59
N 0.64 0.98 0.18
H 1.27 -1.24 -1.53
C 2.50 1.79 3.66
C -0.83 -1.09 -1.90
H 2.86 -0.19 1.08
H -3.14 -3.50 -1.36
C -2.08 -1.71 -1.87
C 2.44 0.57 1.74
S -0.71 0.55 -2.51
C 0.21 -3.05 -1.00
N -1.14 1.50 -1.22

Rotational constants (GHz): 0.558, 0.220, 0.184